**Conformers (calculated, isolated molecules, atoms numbered as in the SMILES, hydrogens last, ±0.4 kJ/mol)**

**FC(F)(F)c1ccc(/C(=C\[C@H]2CO2)C2CC2)cc1**

conformer: shape | ΔE (kJ/mol)
1: F1-C2-C5-C6 -153°; C7-C8-C9-C10 56°; C9-C10-C11-C12 166°; C8-C9-C14-C15 150° | 0.0
2: F1-C2-C5-C6 -10°; C7-C8-C9-C10 56°; C9-C10-C11-C12 163°; C8-C9-C14-C15 149° | 0.0
3: F1-C2-C5-C6 -19°; C7-C8-C9-C10 -49°; C9-C10-C11-C12 141°; C8-C9-C14-C15 -77° | 0.7
4: F1-C2-C5-C6 7°; C7-C8-C9-C10 -49°; C9-C10-C11-C12 143°; C8-C9-C14-C15 -147° | 0.7
5: F1-C2-C5-C6 -54°; C7-C8-C9-C10 -58°; C9-C10-C11-C12 146°; C8-C9-C14-C15 -154° | 0.8

**FC(F)/C(=C\c1cccs1)C1CC1**

1: F1-C2-C4-C5 -98°; C4-C5-C6-C7 37°; C2-C4-C11-C12 -85° | 0.0
2: F1-C2-C4-C5 -97°; C4-C5-C6-C7 40°; C2-C4-C11-C12 90° | 2.5
3: F1-C2-C4-C5 -62°; C4-C5-C6-C7 0°; C2-C4-C11-C12 -78° | 14.2

**FC(F)/C=C(/C1CC1)C(F)(F)F**

1: F1-C2-C4-C5 107°; C4-C5-C6-C7 -29°; C4-C5-C9-F10 -152° | 0.0
2: F1-C2-C4-C5 166°; C4-C5-C6-C7 -21°; C4-C5-C9-F10 -125° | 2.2
3: F1-C2-C4-C5 -80°; C4-C5-C6-C7 28°; C4-C5-C9-F10 33° | 16.2

**FC(F)/C=C(/S)C1CC1**

1: F1-C2-C4-C5 133°; C4-C5-S6-H12 7°; C4-C5-C7-C8 120° | 0.0
2: F1-C2-C4-C5 -36°; C4-C5-S6-H12 -4°; C4-C5-C7-C8 -60° | 11.6
3: F1-C2-C4-C5 -103°; C4-C5-S6-H12 0°; C4-C5-C7-C8 30° | 14.6